# Calculated conformers (isolated molecules, atoms numbered as in the SMILES, hydrogens last, from a machine-learned potential, ±0.1 kcal/mol)

## C[C@H](c1ccccc1)[C@H]1[C@@H](NC(=O)C2CC2)N[C@@H]1O

conformer	shape	energy above the lowest (kcal/mol)
1	C1-C2-C3-C4 -85°; C1-C2-C9-C10 -171°; C9-C10-N11-C12 -100°; C10-N11-C12-O13 -5°; N11-C12-C14-C15 146°	0.00
2	C1-C2-C3-C4 -87°; C1-C2-C9-C10 -171°; C9-C10-N11-C12 -101°; C10-N11-C12-O13 -6°; N11-C12-C14-C15 146°	0.01
3	C1-C2-C3-C4 -71°; C1-C2-C9-C10 -175°; C9-C10-N11-C12 -120°; C10-N11-C12-O13 -8°; N11-C12-C14-C15 149°	0.26
4	C1-C2-C3-C4 98°; C1-C2-C9-C10 179°; C9-C10-N11-C12 165°; C10-N11-C12-O13 -15°; N11-C12-C14-C15 28°	1.27

## N[C@H](CBr)Cc1ccccc1

conformer	shape	energy above the lowest (kcal/mol)
1	H12-N1-C2-C3 62°; N1-C2-C3-Br4 173°; N1-C2-C5-C6 63°; C2-C5-C6-C7 -88°	0.00
2	H12-N1-C2-C3 63°; N1-C2-C3-Br4 -64°; N1-C2-C5-C6 -177°; C2-C5-C6-C7 74°	0.06
3	H12-N1-C2-C3 -60°; N1-C2-C3-Br4 66°; N1-C2-C5-C6 -176°; C2-C5-C6-C7 -109°	0.52
4	H12-N1-C2-C3 63°; N1-C2-C3-Br4 -64°; N1-C2-C5-C6 -60°; C2-C5-C6-C7 -77°	0.52
5	H12-N1-C2-C3 -58°; N1-C2-C3-Br4 61°; N1-C2-C5-C6 63°; C2-C5-C6-C7 94°	0.54

## C[Si](C)(C)c1nc2ccccc2cc1OC(=O)[C@H]1OCCCS1

conformer	shape	energy above the lowest (kcal/mol)
1	C1-Si2-C5-N6 -116°; C13-C14-O15-C16 -77°; C14-O15-C16-O17 -4°; O15-C16-C18-O19 137°; C16 on C18 axial	0.00
2	C1-Si2-C5-N6 2°; C13-C14-O15-C16 50°; C14-O15-C16-O17 -1°; O15-C16-C18-O19 -43°; C16 on C18 equatorial	1.02
3	C1-Si2-C5-N6 -120°; C13-C14-O15-C16 -70°; C14-O15-C16-O17 3°; O15-C16-C18-O19 34°; C16 on C18 equatorial	1.48
4	C1-Si2-C5-N6 -118°; C13-C14-O15-C16 -42°; C14-O15-C16-O17 1°; O15-C16-C18-O19 -177°; C16 on C18 equatorial	1.67
5	C1-Si2-C5-N6 -9°; C13-C14-O15-C16 -48°; C14-O15-C16-O17 -4°; O15-C16-C18-O19 -43°; C16 on C18 equatorial	1.75

## C=C/C=C(/[SiH3])C(=O)[N+](=O)[O-]

conformer	shape	energy above the lowest (kcal/mol)
1	C1-C2-C3-C4 180°; C3-C4-C6-O7 -18°; C4-C6-N8-O9 -2°	0.00
2	C1-C2-C3-C4 42°; C3-C4-C6-O7 -142°; C4-C6-N8-O9 36°	4.30
3	C1-C2-C3-C4 -44°; C3-C4-C6-O7 -49°; C4-C6-N8-O9 9°	5.39

## O=C1OC[C@H](Cl)[C@H]1c1ccc(Cl)cc1

conformer	shape	energy above the lowest (kcal/mol)
1	C5-C7-C8-C9 -96°	0.00
2	C5-C7-C8-C9 -82°	0.63
3	C5-C7-C8-C9 -7°	0.65
4	C5-C7-C8-C9 10°	1.69

## O=C1OC[C@H](Cl)[C@@H]1c1ccc(Cl)cc1

conformer	shape	energy above the lowest (kcal/mol)
1	C5-C7-C8-C9 -93°	0.00
2	C5-C7-C8-C9 -87°	0.64